# Computed proton affinities of C#CCCN=C=O (isolated molecules, 298.15 K, ±0.4 kcal/mol)

| ion formed | atom | proton affinity (kcal/mol) |
| --- | --- | --- |
| C#CCC[NH+]=C=O | N | 187.6 |
| C#CCCN=C=[OH+] | O | 174.6 |